## Electron affinities of radicals, calculated (isolated molecules, 298.15 K, machine-learned potential, ±0.6 kcal/mol)

radical	anion	electron affinity (kcal/mol)
[CH2]S(=O)(=O)C12CCCCCC13CCSCC3CCCO2	[CH2-]S(=O)(=O)C12CCCCCC13CCSCC3CCCO2	56.3
[CH2]S(=O)(=O)C1(O)CCC1	[CH2-]S(=O)(=O)C1(O)CCC1	56.7
[CH2]S(=O)(=O)C1([N+](=O)[O-])CNCS1	[CH2-]S(=O)(=O)C1([N+](=O)[O-])CNCS1	70.7
CS(=O)(=O)C1([O])CCC1	CS(=O)(=O)C1([O-])CCC1	71.8
[CH2]S(=O)(=O)C1(S(=O)(=O)Nc2ccccn2)CCSC1	[CH2-]S(=O)(=O)C1(S(=O)(=O)Nc2ccccn2)CCSC1	73.0
CS(=O)(=O)C1(S(=O)(=O)[N]c2ccccn2)CCSC1	CS(=O)(=O)C1(S(=O)(=O)[N-]c2ccccn2)CCSC1	89.5